# Enthalpies of isomers (calculated, gas phase, 298.15 K, ±1.3 kJ/mol)

## C14H23N5O2S

isomer: enthalpy above the lowest of these (kJ/mol)
Cc1ccc([C@H](O)ON[C@H]2N[C@@H](C#N)S[C@H]2N)n1C(C)(C)C: 14.4
Cc1ccc([C@H](O)ON[C@@H]2N[C@H](C#N)S[C@@H]2N)n1C(C)(C)C: 6.0
Cc1ccc([C@H](O)ON[C@@H]2N[C@@H](C#N)S[C@H]2N)n1C(C)(C)C: 0.0
Cc1ccc([C@H](O)ON[C@H]2N[C@@H](C#N)S[C@@H]2N)n1C(C)(C)C: 1.5

## C2H5BNO2P

N#C[P@H]CB(O)O: 0.0
N#CC[P@H]B(O)O: 26.3

## C7H7FN4O3

O=C(Cc1cnnc(F)n1)OC/C=N/O: 0.0
O=C(Cc1cnnc(F)n1)OC/C=N\O: 4.2